Distorted molecules: computed positions (Å) and forces (meV/Å, ±9); atoms in the order of the SMILES, hydrogens last

O=C(NB(O)O)Nc1ccncc1

Energy above the relaxed shape: 4914 meV

{"atoms": ["O", "C", "N", "B", "O", "O", "N", "C", "C", "C", "N", "C", "C", "H", "H", "H", "H", "H", "H", "H", "H"],
 "positions": [[-0.491, 1.701, -2.251], [-0.416, 1.009, -1.287], [1.151, 0.778, -0.918], [2.174, 1.125, -1.826], [3.42, 0.894, -1.398], [2.027, 1.921, -2.909], [-1.225, 0.417, -0.484], [-1.102, -0.391, 0.6], [-0.27, -1.431, 0.627], [-0.272, -2.246, 1.779], [-0.943, -2.117, 2.85], [-1.802, -1.092, 2.649], [-1.824, -0.288, 1.698], [1.192, 0.377, -0.048], [4.169, 1.267, -1.702], [1.138, 2.011, -3.283], [-2.191, 0.763, -0.658], [0.473, -1.734, -0.323], [0.46, -2.918, 1.919], [-2.515, -1.001, 3.498], [-2.785, 0.77, 1.596]],
 "forces": [[-3015.0, 610.0, -947.0], [9716.0, 301.0, -786.0], [-5459.0, 380.0, -1886.0], [169.0, 1729.0, 214.0], [-2219.0, -2910.0, 2673.0], [-347.0, -182.0, -1307.0], [-5273.0, 1268.0, -221.0], [2370.0, -554.0, -2282.0], [3677.0, -3294.0, -2653.0], [1814.0, 767.0, -2019.0], [-2177.0, 1217.0, 500.0], [-2196.0, -4213.0, 9158.0], [-6449.0, 9396.0, -3721.0], [1142.0, -1087.0, 1979.0], [3174.0, 1972.0, -2028.0], [401.0, -55.0, 705.0], [847.0, -452.0, 353.0], [-2198.0, 924.0, 2822.0], [2632.0, -2735.0, -525.0], [462.0, 288.0, -746.0], [2929.0, -3369.0, 718.0]]}

Bond to hydrogen, length, relaxed length, force on H away from its neighbour:
N3–H14 0.959 1.007 2299
O5–H15 0.890 0.957 4189
O6–H16 0.969 0.971 -645
N7–H17 1.041 1.006 -995
C9–H18 1.244 1.080 -3694
C10–H19 1.003 1.083 3678
C12–H20 1.112 1.082 -842
C13–H21 1.433 1.082 -4503

FC(F)(F)O[C@H]1N[C@H]1CCl

Energy above the relaxed shape: 730 meV

{"atoms": ["F", "C", "F", "F", "O", "C", "N", "C", "C", "Cl", "H", "H", "H", "H", "H"],
 "positions": [[-2.846, 0.765, 1.357], [-1.74, 0.062, 1.499], [-1.285, 0.238, 2.746], [-1.999, -1.075, 1.392], [-0.856, 0.486, 0.578], [0.372, -0.196, 0.579], [0.451, -1.336, -0.304], [1.187, -0.101, -0.636], [0.679, 0.61, -1.851], [1.266, 2.294, -1.851], [0.844, -0.231, 1.551], [1.057, -2.053, 0.075], [2.26, -0.082, -0.499], [-0.405, 0.633, -1.862], [1.049, 0.14, -2.757]],
 "forces": [[-510.0, 1078.0, -24.0], [1844.0, 7796.0, 727.0], [444.0, 792.0, 828.0], [-2375.0, -10560.0, -1109.0], [733.0, 833.0, -453.0], [-151.0, 161.0, 29.0], [-15.0, -73.0, -25.0], [-33.0, 7.0, 20.0], [18.0, -14.0, 10.0], [-4.0, 5.0, 0.0], [15.0, 3.0, 3.0], [33.0, -17.0, -1.0], [2.0, -15.0, -6.0], [-2.0, 4.0, 7.0], [-1.0, 3.0, -4.0]]}

Bond to hydrogen, length, relaxed length, force on H away from its neighbour:
C6–H11 1.081 1.081 9
N7–H12 1.012 1.012 31
C8–H13 1.082 1.082 1
C9–H14 1.084 1.084 2
C9–H15 1.086 1.086 2

CC(=O)N[C@@H]1C=C[C@H](Cc2ccccc2)C=C1

Energy above the relaxed shape: 876 meV

{"atoms": ["C", "C", "O", "N", "C", "C", "C", "C", "C", "C", "C", "C", "C", "C", "C", "C", "C", "H", "H", "H", "H", "H", "H", "H", "H", "H", "H", "H", "H", "H", "H", "H", "H", "H"],
 "positions": [[-0.631, -2.793, -2.18], [0.542, -1.846, -2.192], [1.621, -2.11, -2.772], [0.403, -0.612, -1.586], [1.43, 0.316, -1.409], [2.215, -0.026, -0.149], [2.206, 0.702, 0.896], [1.433, 1.993, 1.082], [0.198, 1.838, 2.025], [-0.739, 0.771, 1.608], [-0.547, -0.543, 2.018], [-1.369, -1.589, 1.605], [-2.48, -1.234, 0.742], [-2.695, 0.07, 0.35], [-1.77, 1.035, 0.732], [0.926, 2.44, -0.314], [0.942, 1.7, -1.378], [-1.525, -2.322, -1.891], [-0.692, -3.196, -3.155], [-0.391, -3.543, -1.519], [-0.451, -0.524, -0.983], [2.121, 0.187, -2.247], [2.823, -0.948, -0.188], [2.717, 0.447, 1.839], [2.087, 2.816, 1.444], [0.597, 1.602, 2.998], [-0.299, 2.782, 2.096], [0.257, -0.788, 2.68], [-1.259, -2.572, 1.936], [-3.156, -2.05, 0.423], [-3.538, 0.26, -0.33], [-1.954, 2.071, 0.415], [0.522, 3.466, -0.343], [0.552, 2.074, -2.35]],
 "forces": [[1122.0, 1799.0, -777.0], [2544.0, 1098.0, -1000.0], [-1901.0, -17.0, 934.0], [-3809.0, -2187.0, 391.0], [2599.0, -131.0, 646.0], [535.0, -2358.0, -3142.0], [-68.0, 2776.0, 4667.0], [-585.0, 214.0, -2276.0], [1234.0, -172.0, -92.0], [33.0, -321.0, -340.0], [-186.0, -1079.0, 114.0], [-1839.0, 2852.0, -1669.0], [820.0, -1949.0, 1067.0], [-78.0, -541.0, -707.0], [-1077.0, 1399.0, -182.0], [53.0, 1922.0, 2814.0], [-808.0, -234.0, -2662.0], [-1156.0, 562.0, 328.0], [-217.0, -449.0, -944.0], [397.0, -1853.0, 1530.0], [1272.0, 99.0, -796.0], [-134.0, -27.0, -69.0], [-531.0, 494.0, -35.0], [90.0, -359.0, -656.0], [-328.0, -631.0, 96.0], [45.0, -68.0, 557.0], [-339.0, 628.0, 14.0], [424.0, 83.0, 311.0], [315.0, -1307.0, 411.0], [371.0, 664.0, 182.0], [525.0, 256.0, 468.0], [245.0, -461.0, 98.0], [198.0, -539.0, -119.0], [233.0, -163.0, 838.0]]}

Bond to hydrogen, length, relaxed length, force on H away from its neighbour:
C1–H18 1.051 1.088 1325
C1–H19 1.057 1.086 1055
C1–H20 1.028 1.090 2428
N4–H21 1.049 1.009 -1485
C5–H22 1.094 1.092 -29
C6–H23 1.105 1.083 -703
C7–H24 1.102 1.085 -436
C8–H25 1.112 1.096 -629
C9–H26 1.078 1.091 534
C9–H27 1.069 1.092 713
C11–H28 1.070 1.082 492
C12–H29 1.043 1.081 1395
C13–H30 1.107 1.080 -769
C14–H31 1.100 1.081 -648
C15–H32 1.099 1.082 -504
C16–H33 1.103 1.084 -571
C17–H34 1.112 1.083 -869

C=C[C@H](S/C=C\c1ccco1)B(O)O

Energy above the relaxed shape: 5928 meV

{"atoms": ["C", "C", "C", "S", "C", "C", "C", "C", "C", "C", "O", "B", "O", "O", "H", "H", "H", "H", "H", "H", "H", "H", "H", "H", "H"],
 "positions": [[1.173, -0.801, 3.503], [0.271, -0.905, 2.563], [0.584, -1.681, 1.273], [-0.132, -0.698, -0.138], [0.689, 0.822, 0.314], [0.69, 1.886, -0.589], [-0.058, 2.086, -1.867], [-0.119, 3.057, -2.64], [-0.911, 2.79, -3.681], [-1.254, 1.638, -3.46], [-0.723, 1.101, -2.379], [-0.282, -3.144, 1.258], [0.429, -4.308, 1.634], [-1.572, -3.14, 0.806], [0.818, -0.21, 4.379], [2.123, -1.086, 3.515], [-0.803, -0.772, 2.726], [1.594, -2.002, 1.227], [1.247, 0.955, 1.031], [1.24, 2.736, -0.223], [0.439, 4.216, -2.51], [-1.183, 3.441, -4.657], [-1.927, 0.938, -3.862], [-0.037, -4.96, 1.66], [-1.945, -2.441, 0.557]],
 "forces": [[-3882.0, 3061.0, 2658.0], [-537.0, -2652.0, -2159.0], [-3275.0, -1271.0, 571.0], [1634.0, 170.0, 1481.0], [-6022.0, 537.0, -10840.0], [-838.0, -1159.0, 837.0], [3964.0, -4230.0, 7921.0], [4865.0, 13268.0, -887.0], [-589.0, 8850.0, -7410.0], [-4609.0, -9794.0, -853.0], [-1222.0, -2692.0, 926.0], [1400.0, 924.0, -127.0], [6778.0, 13779.0, -1003.0], [5171.0, -9993.0, 3709.0], [569.0, -803.0, -339.0], [3809.0, -1152.0, -488.0], [514.0, 738.0, 10.0], [1164.0, 415.0, -478.0], [5339.0, 486.0, 7710.0], [91.0, 363.0, -241.0], [-1641.0, -3856.0, -92.0], [686.0, -1606.0, 2838.0], [-647.0, -336.0, -1143.0], [-8397.0, -12081.0, 440.0], [-4329.0, 9035.0, -3042.0]]}

Bond to hydrogen, length, relaxed length, force on H away from its neighbour:
C1–H15 1.115 1.081 -873
C1–H16 0.992 1.082 3973
C2–H17 1.094 1.087 -413
C3–H18 1.061 1.090 1003
C5–H19 0.918 1.082 9335
C6–H20 1.077 1.082 251
C8–H21 1.293 1.076 -4174
C9–H22 1.204 1.075 -3323
C10–H23 1.051 1.074 1075
O13–H24 0.802 0.959 14718
O14–H25 0.831 0.960 10461

ClCc1cc(-c2cccs2)n[nH]1

Energy above the relaxed shape: 547 meV

{"atoms": ["Cl", "C", "C", "C", "C", "C", "C", "C", "C", "S", "N", "N", "H", "H", "H", "H", "H", "H", "H"],
 "positions": [[-4.637, -0.723, -0.255], [-3.299, -1.103, 0.879], [-2.069, -0.349, 0.547], [-0.805, -0.785, 0.226], [-0.048, 0.397, 0.046], [1.265, 0.62, -0.282], [2.255, -0.488, -0.542], [3.551, -0.004, -0.865], [3.604, 1.361, -0.869], [2.092, 2.064, -0.481], [-0.798, 1.481, 0.237], [-2.013, 1.003, 0.551], [-3.112, -2.168, 0.811], [-3.67, -0.864, 1.872], [-0.479, -1.806, 0.136], [1.997, -1.534, -0.487], [4.397, -0.636, -1.085], [4.453, 1.991, -1.08], [-2.776, 1.645, 0.667]],
 "forces": [[-1.0, 4.0, 10.0], [14.0, -21.0, -25.0], [56.0, 43.0, -9.0], [60.0, -114.0, -18.0], [-2565.0, 560.0, 650.0], [6158.0, -4237.0, -1587.0], [-1724.0, 2522.0, 462.0], [-871.0, -313.0, 209.0], [-259.0, 169.0, 69.0], [156.0, 1164.0, -27.0], [-727.0, 60.0, 169.0], [-56.0, 81.0, 20.0], [-5.0, -1.0, 2.0], [1.0, 2.0, 3.0], [3.0, -1.0, 4.0], [-109.0, 45.0, 31.0], [-25.0, -19.0, 7.0], [-75.0, 66.0, 20.0], [-34.0, -6.0, 10.0]]}

Bond to hydrogen, length, relaxed length, force on H away from its neighbour:
C2–H13 1.083 1.083 0
C2–H14 1.087 1.087 3
C4–H15 1.076 1.076 2
C7–H16 1.079 1.079 -16
C8–H17 1.079 1.079 -10
C9–H18 1.078 1.078 -24
N12–H19 1.004 1.004 23

C=CC[C@H](F)CC(=O)OC

Energy above the relaxed shape: 474 meV

{"atoms": ["C", "C", "C", "C", "F", "C", "C", "O", "O", "C", "H", "H", "H", "H", "H", "H", "H", "H", "H", "H", "H"],
 "positions": [[1.377, 0.059, -2.302], [1.324, 1.103, -1.589], [0.07, 1.683, -0.974], [0.053, 1.736, 0.561], [1.078, 2.626, 0.926], [0.367, 0.397, 1.157], [-0.753, -0.621, 0.97], [-1.881, -0.366, 0.546], [-0.375, -1.833, 1.332], [-1.354, -2.821, 1.196], [0.483, -0.562, -2.558], [2.296, -0.354, -2.669], [2.249, 1.65, -1.327], [-0.072, 2.729, -1.35], [-0.806, 1.158, -1.291], [-0.855, 2.147, 0.909], [0.466, 0.527, 2.248], [1.295, -0.005, 0.844], [-1.705, -2.881, 0.098], [-2.26, -2.639, 1.737], [-0.94, -3.778, 1.452]],
 "forces": [[-853.0, -4510.0, -2622.0], [3.0, 4157.0, 3233.0], [96.0, 1297.0, -267.0], [1677.0, -172.0, -1785.0], [-141.0, -201.0, 314.0], [-1367.0, -89.0, 1633.0], [-1390.0, 1296.0, -914.0], [1733.0, -254.0, 666.0], [684.0, -36.0, 497.0], [-1294.0, -929.0, -2836.0], [676.0, 762.0, 288.0], [371.0, 60.0, -175.0], [-508.0, -334.0, -239.0], [212.0, -700.0, 390.0], [-514.0, -589.0, -253.0], [-976.0, 292.0, 407.0], [-48.0, -75.0, -251.0], [835.0, -345.0, -600.0], [668.0, 110.0, 1566.0], [-254.0, 377.0, 659.0], [390.0, -117.0, 286.0]]}

Bond to hydrogen, length, relaxed length, force on H away from its neighbour:
C1–H11 1.118 1.083 -1030
C1–H12 1.072 1.081 355
C2–H13 1.106 1.083 -647
C3–H14 1.121 1.091 -811
C3–H15 1.069 1.091 785
C4–H16 1.056 1.089 1087
C6–H17 1.103 1.091 -261
C6–H18 1.059 1.088 1040
C10–H19 1.154 1.086 -1698
C10–H20 1.071 1.086 612
C10–H21 1.074 1.084 323

CC(=O)NCSSCc1ccncc1

Energy above the relaxed shape: 2080 meV

{"atoms": ["C", "C", "O", "N", "C", "S", "S", "C", "C", "C", "C", "N", "C", "C", "H", "H", "H", "H", "H", "H", "H", "H", "H", "H", "H", "H"],
 "positions": [[-1.699, 2.339, 1.114], [-0.177, 2.054, 1.221], [0.182, 1.029, 1.861], [0.558, 2.908, 0.736], [1.941, 2.676, 0.455], [2.274, 1.887, -1.282], [0.873, 0.622, -1.52], [1.436, -0.824, -0.54], [0.2, -1.813, -0.565], [0.179, -2.801, -1.615], [-0.894, -3.66, -1.672], [-1.86, -3.653, -0.841], [-1.785, -2.801, 0.187], [-0.785, -1.797, 0.353], [-2.133, 2.391, 2.12], [-2.236, 1.573, 0.637], [-1.895, 3.353, 0.735], [0.157, 3.644, -0.002], [2.606, 3.509, 0.547], [2.25, 1.962, 1.214], [2.328, -1.17, -0.851], [1.466, -0.404, 0.505], [1.032, -2.848, -2.392], [-0.89, -4.413, -2.427], [-2.598, -2.801, 0.832], [-0.719, -1.145, 1.136]],
 "forces": [[975.0, 1706.0, 1528.0], [-6475.0, -6807.0, 4306.0], [55.0, 1368.0, -1039.0], [4564.0, 8261.0, -6755.0], [362.0, -1891.0, 287.0], [1710.0, 2527.0, 1281.0], [-1644.0, -1862.0, -394.0], [-5353.0, 1336.0, 2733.0], [3659.0, -528.0, -2936.0], [1651.0, 1540.0, -91.0], [2719.0, -89.0, -2069.0], [-2382.0, 99.0, 2851.0], [1035.0, 1381.0, -913.0], [-1391.0, -2784.0, -1322.0], [437.0, -248.0, 42.0], [-401.0, -891.0, -1060.0], [-12.0, -531.0, -475.0], [682.0, -2278.0, 2547.0], [-87.0, 828.0, -278.0], [192.0, -259.0, -198.0], [2775.0, -1383.0, -1247.0], [299.0, -538.0, -912.0], [-1555.0, 88.0, 1430.0], [-219.0, -416.0, -568.0], [-1288.0, -196.0, 1205.0], [-305.0, 1566.0, 2047.0]]}

Bond to hydrogen, length, relaxed length, force on H away from its neighbour:
C1–H15 1.097 1.087 -146
C1–H16 1.050 1.088 1337
C1–H17 1.100 1.088 -324
N4–H18 1.117 1.005 -3429
C5–H19 1.070 1.088 567
C5–H20 1.087 1.084 86
C8–H21 1.006 1.087 3322
C8–H22 1.127 1.089 -1039
C10–H23 1.155 1.081 -2114
C11–H24 1.066 1.082 695
C13–H25 1.038 1.082 1758
C14–H26 1.021 1.082 2550

NC[C@H](O)[C@H](O)C(N)=O

Energy above the relaxed shape: 1379 meV

{"atoms": ["N", "C", "C", "O", "C", "O", "C", "N", "O", "H", "H", "H", "H", "H", "H", "H", "H", "H", "H"],
 "positions": [[2.122, 0.124, -1.256], [0.706, -0.091, -1.656], [-0.254, 0.28, -0.638], [-0.012, 1.659, -0.173], [-0.09, -0.532, 0.567], [-0.292, -1.944, 0.19], [-1.357, -0.361, 1.657], [-1.482, 0.968, 1.998], [-1.994, -1.308, 1.963], [2.751, 0.255, -1.921], [2.451, -0.635, -0.588], [0.583, 0.517, -2.57], [0.588, -1.151, -1.962], [-1.194, 0.325, -1.04], [0.991, 1.718, -0.293], [0.782, -0.342, 1.083], [-0.942, -2.364, 0.812], [-2.256, 1.164, 2.619], [-0.995, 1.655, 1.499]],
 "forces": [[-3452.0, -1696.0, 5903.0], [2707.0, -1022.0, -3128.0], [1632.0, 2616.0, 1910.0], [2121.0, -446.0, -967.0], [-5503.0, -4054.0, 1386.0], [734.0, 626.0, 411.0], [3583.0, 3732.0, -2778.0], [-1849.0, -2915.0, 1652.0], [-1409.0, -1320.0, 1186.0], [2933.0, 530.0, -3776.0], [-552.0, 1423.0, -1429.0], [-226.0, -165.0, 429.0], [-409.0, 584.0, 254.0], [-2470.0, -445.0, -755.0], [-1661.0, 130.0, 303.0], [2091.0, 148.0, 885.0], [748.0, 1025.0, -500.0], [266.0, 383.0, -232.0], [718.0, 869.0, -756.0]]}

Bond to hydrogen, length, relaxed length, force on H away from its neighbour:
N1–H10 0.925 1.009 4786
N1–H11 1.063 1.011 -2084
C2–H12 1.105 1.089 -421
C2–H13 1.110 1.090 -584
C3–H14 1.023 1.092 2546
O4–H15 1.012 0.969 -1675
C5–H16 1.031 1.097 2239
O6–H17 0.993 0.970 -1237
N8–H18 1.012 1.003 -272
N8–H19 0.979 1.009 1353